**Calculated proton affinities (isolated molecules, 298.15 K, from a machine-learned potential, ±1.9 kJ/mol)**

CC(=O)NCCS(C)=O

ion formed: atom, proton affinity (kJ/mol)
CC(=O)NCCS(C)=[OH+]: O, 948
CC(=[OH+])NCCS(C)=O: O, 945

CS(=O)CCC(F)F

CS(=[OH+])CCC(F)F: O, 893

CS(=O)CCC1CCC1

CS(=[OH+])CCC1CCC1: O, 904

CS(=O)CCC1CO1

CS(=[OH+])CCC1CO1: O, 928

CS(=O)CCS(C)=O

CS(=O)CCS(C)=[OH+]: O, 948

CS(=O)CC[N+](=O)[O-]

CS(=[OH+])CC[N+](=O)[O-]: O, 875